**Bonds broken and formed (calculated, gas phase, 298.15 K, bond dissociation enthalpies in kJ/mol, machine-learned potential, ±2 kJ/mol)**

O=CCC#CC[N+](=O)[O-] + hydrogen, [H][H] -> O=[NH+][O-] + CC#CCC=O; broken N-C in O=CCC#CC[N+](=O)[O-] 189, H-H in hydrogen, [H][H] 435; formed N-H in O=[NH+][O-] 294, C-H in CC#CCC=O 382; ΔH 624 - 676 = -52 kJ/mol

C[Si](C)(C)C(O)=CC(=O)C[N+](=O)[O-] + hydrogen chloride, Cl -> C[Si](C)(C)C(O)=CC(=O)CCl + O=[NH+][O-]; broken C-N in C[Si](C)(C)C(O)=CC(=O)C[N+](=O)[O-] 216, Cl-H in hydrogen chloride, Cl 431; formed C-Cl in C[Si](C)(C)C(O)=CC(=O)CCl 317, N-H in O=[NH+][O-] 294; ΔH 647 - 611 = 36 kJ/mol